Isomers of C8H7NO5, calculated (gas phase, 298.15 K, machine-learned potential, ±1 kJ/mol):

| isomer | enthalpy above the lowest of these (kJ/mol) |
| --- | --- |
| O=C(/C=C/[N+](=O)[O-])OCc1ccco1 | 0.0 |
| O=C(/C=C\[N+](=O)[O-])OCc1ccco1 | 19.0 |